**Calculated conformers of CC/C(=C/c1csnn1)[C@]1(C(C)=O)O[C@@H](F)NC[C@@H]1C(C)=O (isolated molecules, atoms numbered as in the SMILES, hydrogens last, ±0.004 eV)**

conformer: shape | energy above the lowest (eV)
1: C1-C2-C3-C4 7°; C3-C4-C5-C6 -51°; C2-C3-C10-C11 -39°; C3-C10-C11-C12 -71°; C18-C19-C20-C21 135°; C3 on C10 equatorial; C11 on C10 axial; F16 on C15 axial; C20 on C19 axial; hydrogen bond N17-H···O22 2.19 Å | 0.000
2: C1-C2-C3-C4 2°; C3-C4-C5-C6 -58°; C2-C3-C10-C11 -59°; C3-C10-C11-C12 -67°; C18-C19-C20-C21 -60°; C3 on C10 equatorial; C11 on C10 axial; F16 on C15 axial; C20 on C19 axial | 0.022
3: C1-C2-C3-C4 -83°; C3-C4-C5-C6 116°; C2-C3-C10-C11 -64°; C3-C10-C11-C12 -72°; C18-C19-C20-C21 -60°; C3 on C10 equatorial; C11 on C10 axial; F16 on C15 axial; C20 on C19 axial | 0.026
4: C1-C2-C3-C4 -3°; C3-C4-C5-C6 -81°; C2-C3-C10-C11 128°; C3-C10-C11-C12 -59°; C18-C19-C20-C21 -50°; C3 on C10 equatorial; C11 on C10 axial; F16 on C15 axial; C20 on C19 axial | 0.066
5: C1-C2-C3-C4 -14°; C3-C4-C5-C6 -94°; C2-C3-C10-C11 144°; C3-C10-C11-C12 -71°; C18-C19-C20-C21 121° | 0.153